Distorted molecules, calculated positions (Å), relaxed positions (Å), forces (kcal/mol/Å, ±0.2) and work on the way back, half of force times distance (kcal/mol). Atoms in the order of the SMILES, hydrogens last

# CO/C=C/C(=O)OC[C@H]1CO1

atom  x (Å)   y (Å)   z (Å)   x0 (Å)  y0 (Å)  z0 (Å)  Fx (kcal/mol/Å)  Fy (kcal/mol/Å)  Fz (kcal/mol/Å)  work (kcal/mol)
C1    -3.555  -0.434  2.314   -3.589  -0.420  2.267   -93.8            107.5            4.0              2.3
O2    -2.442  -0.261  3.093   -2.408  -0.235  3.034   28.6             7.1              -31.4            1.5
C3    -1.321  -0.251  2.310   -1.259  -0.239  2.355   21.7             20.8             174.6            4.7
C4    -1.057  -0.373  1.095   -1.094  -0.405  1.033   -102.1           -31.0            -192.3           8.3
C5    0.274   -0.349  0.514   0.271   -0.375  0.502   -220.0           -36.4            -137.8           1.6
O6    1.169   -0.180  1.127   1.285   -0.200  1.138   254.6            41.0             146.6            15.2
O7    0.223   -0.545  -0.837  0.261   -0.573  -0.833  31.7             -12.3            -7.2             0.8
C8    1.605   -0.596  -1.454  1.552   -0.561  -1.457  -79.6            32.0             -10.9            2.7
C9    2.013   0.800   -1.654  2.046   0.833   -1.670  59.8             47.4             43.1             1.4
C10   2.884   1.136   -2.819  2.886   1.136   -2.827  30.7             50.1             58.3             -0.2
O11   1.590   1.536   -2.762  1.509   1.516   -2.805  -73.7            6.2              -14.8            3.2
H12   -4.465  -0.400  2.975   -4.413  -0.386  2.970   23.6             -4.9             -10.7            0.6
H13   -3.807  0.441   1.503   -3.694  0.376   1.530   25.6             -39.8            43.0             3.3
H14   -3.549  -1.294  1.797   -3.569  -1.386  1.762   3.1              -73.9            -41.4            4.1
H15   -0.476  -0.104  2.982   -0.405  -0.089  2.999   0.0              -0.3             -0.7             0.0
H16   -1.974  -0.539  0.313   -1.903  -0.560  0.339   56.0             9.6              43.1             2.4
H17   1.420   -1.005  -2.433  1.407   -1.051  -2.417  -0.1             -12.9            -3.4             0.3
H18   2.225   -1.176  -0.844  2.256   -1.122  -0.843  23.5             -15.5            18.5             0.0
H19   2.170   1.462   -0.725  2.142   1.444   -0.782  -8.5             -29.9            -32.9            1.3
H20   3.091   0.393   -3.472  3.128   0.346   -3.527  18.0             -49.7            -48.7            2.8
H21   3.582   1.980   -2.745  3.591   1.953   -2.769  1.0              -15.0            0.9              0.2

Sum of the work: 56.6 kcal/mol. Energy above the relaxed shape: 55.4 kcal/mol

# CN(/C=C\c1ccncc1)CC1CC1

atom  x (Å)   y (Å)   z (Å)   x0 (Å)  y0 (Å)  z0 (Å)  Fx (kcal/mol/Å)  Fy (kcal/mol/Å)  Fz (kcal/mol/Å)  work (kcal/mol)
C1    -0.431  1.402   0.339   -0.463  1.412   0.329   -70.9            52.0             -19.2            1.5
N2    -0.734  0.753   -0.885  -0.709  0.712   -0.908  7.3              -34.9            -49.0            1.4
C3    -1.443  -0.434  -0.982  -1.467  -0.422  -0.985  4.1              39.1             -9.0             0.2
C4    -1.839  -1.257  -0.030  -1.849  -1.280  -0.010  -42.9            -56.1            29.6             1.2
C5    -1.358  -1.431  1.334   -1.312  -1.428  1.341   68.6             7.2              2.9              1.6
C6    0.058   -1.322  1.663   0.052   -1.302  1.630   -29.1            7.1              -32.3            0.7
C7    0.489   -1.524  2.965   0.503   -1.518  2.924   44.4             23.7             -78.2            2.0
N8    -0.302  -1.838  3.910   -0.287  -1.857  3.948   -6.2             -18.6            77.3             1.6
C9    -1.562  -2.011  3.653   -1.586  -2.000  3.666   -55.3            -7.2             4.7              0.7
C10   -2.141  -1.828  2.386   -2.134  -1.806  2.407   -29.7            -3.6             15.8             0.0
C11   0.016   1.105   -2.115  0.000   1.161   -2.087  14.4             73.0             74.8             3.0
C12   1.437   0.667   -2.142  1.424   0.675   -2.154  7.2              -0.3             -9.6             0.0
C13   2.437   1.459   -2.966  2.420   1.457   -2.960  -18.4            6.0              12.2             0.2
C14   2.520   1.472   -1.472  2.500   1.458   -1.458  3.6              -17.8            11.5             0.2
H15   0.439   1.131   0.805   0.472   1.130   0.821   52.1             -17.2            27.2             1.1
H16   -0.417  2.516   0.107   -0.430  2.482   0.117   3.4              -26.9            9.9              0.5
H17   -1.299  1.219   1.005   -1.280  1.212   1.019   14.9             3.7              -2.9             0.1
H18   -1.891  -0.586  -1.946  -1.853  -0.599  -1.984  2.6              0.5              -11.3            0.3
H19   -2.673  -1.987  -0.284  -2.629  -1.980  -0.285  27.4             23.7             2.3              0.7
H20   0.757   -1.062  0.850   0.759   -1.072  0.845   -7.4             -5.4             14.0             0.0
H21   1.547   -1.391  3.148   1.557   -1.425  3.152   1.4              -2.2             8.1              0.1
H22   -2.183  -2.289  4.531   -2.222  -2.284  4.495   6.5              4.0              -19.4            0.2
H23   -3.227  -1.931  2.221   -3.196  -1.941  2.253   14.6             -2.2             7.7              0.4
H24   0.013   2.245   -2.093  -0.005  2.255   -2.105  1.5              -25.4            -8.1             -0.1
H25   -0.527  0.807   -2.937  -0.554  0.814   -2.962  -27.3            -20.3            -41.6            0.8
H26   1.541   -0.404  -2.174  1.534   -0.402  -2.158  6.2              -5.9             1.8              0.0
H27   3.159   0.880   -3.480  3.172   0.912   -3.509  12.4             -4.3             -11.0            0.2
H28   2.081   2.364   -3.446  2.071   2.359   -3.442  1.9              -4.6             -1.0             0.0
H29   2.195   2.343   -0.927  2.203   2.362   -0.946  1.5              4.2              -1.5             0.1
H30   3.329   0.905   -0.994  3.308   0.916   -0.993  -8.9             8.7              -5.8             0.1

Sum of the work: 18.5 kcal/mol. Energy above the relaxed shape: 18.2 kcal/mol